## Calculated geometry (gas phase, Å, at the energy minimum)

### C[C@@H](c1cccnc1)[C@H]1CCC[C@@H]2CCCC[C@@H]21, C17H25N

Rotational constants (GHz): 0.637, 0.315, 0.246

43
C[C@@H](c1cccnc1)[C@H]1CCC[C@@H]2CCCC[C@@H]21 C17H25N
C -2.9591 -0.1704 -0.5140
H -0.0989 1.5527 0.7541
H -1.4435 -0.7383 -1.9077
C -1.4229 1.7984 -0.8858
C -1.6653 -0.9242 -0.8520
H -1.3288 2.8788 -0.7762
C -0.2211 1.1036 -0.2396
H 2.2954 2.9783 -1.7831
N 4.1055 -0.8125 -0.2980
H 0.2747 -0.4392 1.9778
C -0.5975 -0.8056 1.4306
C -0.7214 -2.3176 1.5854
C 2.2678 0.7618 -0.2930
C -1.8252 -2.4363 -0.6752
H 1.3309 3.4126 -0.3729
C 3.0495 -0.2338 -0.8764
H 0.9935 0.8334 -1.9784
H 0.4116 -0.9514 -0.4199
C 1.3287 2.8378 -1.3009
C 3.7264 0.5929 1.6061
H -0.9660 -2.9360 -1.1323
C -0.4664 -0.4157 -0.0418
H -2.6424 1.4958 0.8367
H -3.6490 -0.2901 -1.3518
C 1.0832 1.3548 -1.0182
H -0.8172 -2.5863 2.6387
H -1.4735 -0.3156 1.8683
H -3.5626 1.9128 -0.5901
H -2.7127 -2.7769 -1.2145
H 0.5611 3.2518 -1.9516
H 0.1987 -2.7846 1.2202
H 5.2820 -0.8784 1.3861
C 2.6332 1.1792 0.9855
H -1.4444 1.5921 -1.9612
H -2.8334 -2.4801 1.2364
H 2.8036 -0.5883 -1.8718
C -1.9077 -2.8540 0.7916
C 4.4278 -0.3975 0.9278
H 2.0682 1.9505 1.4931
H 4.0318 0.8921 2.5985
C -2.7167 1.3211 -0.2398
H -1.9499 -3.9421 0.8609
H -3.4480 -0.6254 0.3483

### C[C@@H](c1cccnc1)[C@H]1CCC[C@@H]2CCCC[C@H]21, C17H25N

Rotational constants (GHz): 0.616, 0.333, 0.251

43
C[C@@H](c1cccnc1)[C@H]1CCC[C@@H]2CCCC[C@H]21 C17H25N
C -2.6194 -1.0935 -0.9695
H -0.8525 -0.1790 -1.7762
C 1.8510 1.5307 1.8783
C 3.1968 1.8679 1.9179
H -3.1556 -0.9947 -1.9162
C -0.7374 0.0168 1.0463
H -0.6052 -2.0479 0.5947
H 1.3720 1.1102 2.7527
C -0.7384 -2.2868 -2.1101
C 1.1322 1.7333 0.7035
C -1.1151 -1.0949 -1.2308
N 3.1168 2.6317 -0.3518
C 1.8250 2.2984 -0.3672
H -1.2803 -2.2239 -3.0569
H -2.8941 -2.0690 -0.5531
H 1.0982 -1.5164 -2.9224
H -0.2287 -0.1651 1.9994
H 1.5246 -0.3289 -0.7264
H -0.9381 2.4233 2.4352
C -2.2436 -0.1213 1.3003
C -3.0467 -0.0081 0.0095
H -1.0806 -3.2011 -1.6124
H 4.8333 2.6794 0.7796
H -2.5848 0.6042 2.0374
H -0.7174 3.5180 1.0726
H -2.1645 2.5155 1.1676
H -2.4223 -1.1094 1.7349
C 0.7610 -2.3892 -2.3551
C -0.3470 1.4430 0.5865
C 1.5123 -2.4419 -1.0310
C -1.0941 2.5372 1.3608
H 1.7286 -1.2365 0.7561
H -4.1136 -0.0926 0.2221
H 0.9849 -3.2682 -2.9614
H 2.5881 -2.4990 -1.2033
C -0.3195 -1.1165 0.0831
H 1.3009 2.4827 -1.2996
H -2.8950 0.9762 -0.4424
H -0.6074 1.5540 -0.4696
C 3.7855 2.4094 0.7818
H 1.2257 -3.3482 -0.4882
C 1.1811 -1.2153 -0.1893
H 3.7835 1.7156 2.8124

### C[C@@H](c1cccnc1)C1CCCCC1, C13H19N

Rotational constants (GHz): 1.382, 0.391, 0.350

33
C[C@@H](c1cccnc1)C1CCCCC1 C13H19N
H 1.3611 -1.5514 0.2120
H 1.3974 0.4996 2.8927
H -0.4719 2.7083 -0.6093
C -0.0685 -2.4810 -1.0981
H -0.2886 -1.4898 0.8065
C -1.6606 0.7706 3.9359
H -1.1285 -2.3733 -1.3486
H 1.8109 -2.5581 -2.1339
C 0.3281 0.6712 2.8328
H -3.4117 1.2379 2.7840
H 0.8701 1.0870 -2.4297
C 0.5913 1.0751 0.3499
H 0.7273 3.2240 0.5751
C 0.1882 0.0056 -0.6810
H 1.6288 0.8723 0.6377
H -2.1312 1.4250 0.6570
C 0.3193 -1.4008 -0.0946
H -0.4130 -0.8233 -3.2880
C -0.2472 0.9741 1.6004
H 1.2448 2.6500 -1.0080
H 1.2409 -0.8857 -3.8697
C 0.6242 -0.9770 -2.9742
N -0.3433 0.5668 3.9828
H 0.4556 -3.1274 -3.0948
C 1.0038 0.1077 -1.9704
C 0.5216 2.4974 -0.2099
C -1.6247 1.1847 1.5831
C 0.7595 -2.3691 -2.3716
H 0.0507 -3.4678 -0.6487
H 2.0671 0.0151 -1.7200
H -0.8669 0.1694 -0.9388
C -2.3428 1.0814 2.7649
H -2.1918 0.6813 4.8746